## Bond strengths (calculated, gas phase, 298.15 K, some bonds left out, ±2 kJ/mol)

### CC(CCCN)C(N)=O

bond,radicals formed,bond dissociation enthalpy (kJ/mol)
N-H,CC(CCCN)C([NH])=O + [H],469.5
C-H,[CH2]C(CCCN)C(N)=O + [H],423.0
N-H,CC(CCC[NH])C(N)=O + [H],415.7
C-N,CC([C]=O)CCCN + [NH2],414.8
C-H,CC(C[CH]CN)C(N)=O + [H],409.2
C-H,CC([CH]CCN)C(N)=O + [H],402.0
C-H,C[C](CCCN)C(N)=O + [H],381.1
C-H,CC(CC[CH]N)C(N)=O + [H],380.5
C-C,[CH2]C(C)C(N)=O + [CH2]CN,379.4
C-C,C[CH]CCCN + N[C]=O,362.2
C-N,[CH2]CCC(C)C(N)=O + [NH2],360.6
C-C,C[CH]C(N)=O + [CH2]CCN,347.3
C-C,[CH2]CC(C)C(N)=O + [CH2]N,345.9
C-C,[CH3] + NCCC[CH]C(N)=O,341.8

### CC(CCCN)C1CC1

bond,radicals formed,bond dissociation enthalpy (kJ/mol)
C-H,CC(CCCN)C1[CH]C1 + [H],454.3
C-H,CC(CCCN)[C]1CC1 + [H],444.7
C-H,[CH2]C(CCCN)C1CC1 + [H],425.7
N-H,CC(CCC[NH])C1CC1 + [H],415.0
C-H,CC([CH]CCN)C1CC1 + [H],413.7
C-H,CC(C[CH]CN)C1CC1 + [H],413.1
C-C,C[CH]CCCN + [CH]1CC1,406.3
C-H,C[C](CCCN)C1CC1 + [H],401.3
C-H,CC(CC[CH]N)C1CC1 + [H],384.4
C-C,[CH2]C(C)C1CC1 + [CH2]CN,372.2
C-C,[CH3] + NCCC[CH]C1CC1,361.8
C-C,C[CH]C1CC1 + [CH2]CCN,359.2
C-N,[CH2]CCC(C)C1CC1 + [NH2],357.4
C-C,[CH2]CC(C)C1CC1 + [CH2]N,340.6

### CC(CCCN)N(C)C

bond,radicals formed,bond dissociation enthalpy (kJ/mol)
C-H,[CH2]C(CCCN)N(C)C + [H],424.9
N-H,CC(CCC[NH])N(C)C + [H],413.5
C-H,CC([CH]CCN)N(C)C + [H],411.4
C-H,CC(C[CH]CN)N(C)C + [H],411.2
C-H,C[C](CCCN)N(C)C + [H],383.8
C-H,[CH2]N(C)C(C)CCCN + [H],382.3
C-H,CC(CC[CH]N)N(C)C + [H],382.3
C-C,[CH2]C(C)N(C)C + [CH2]CN,372.3
C-N,[CH2]CCC(C)N(C)C + [NH2],357.9
C-C,[CH2]CC(C)N(C)C + [CH2]N,341.6
C-C,[CH3] + CN(C)[CH]CCCN,337.5
C-C,C[CH]N(C)C + [CH2]CCN,334.9
C-N,C[CH]CCCN + C[N]C,322.9
C-N,C[N]C(C)CCCN + [CH3],319.7

### CC(CCCN)ON=O

bond,radicals formed,bond dissociation enthalpy (kJ/mol)
C-H,[CH2]C(CCCN)ON=O + [H],430.5
C-H,CC([CH]CCN)ON=O + [H],417.6
N-H,CC(CCC[NH])ON=O + [H],416.9
C-H,CC(C[CH]CN)ON=O + [H],413.8
C-H,CC(CC[CH]N)ON=O + [H],384.4
C-C,[CH2]C(C)ON=O + [CH2]CN,380.9
C-C,[CH3] + NCCC[CH]ON=O,370.9
C-N,[CH2]CCC(C)ON=O + [NH2],359.2
C-C,[CH2]CC(C)ON=O + [CH2]N,345.4
C-O,C[CH]CCCN + [O]N=O,260.2
N-O,CC([O])CCCN + [N]=O,178.6